Distorted molecules, calculated positions (Å), displacements from the relaxed shape (Å), forces (meV/Å, ±9) and work on the way back, half of force times distance (meV). Atoms in the order of the SMILES, hydrogens last

CC(=O)N/C(=C/OC(C)=O)C1CC1:

C1: at (0.039, 3.504, 2.275); moved by (0.020, 0.008, 0.015); force (-1066, -569, -85); work (14)
C2: at (-0.212, 2.055, 1.892); moved by (-0.008, 0.007, -0.008); force (45, -868, 18); work (3)
O3: at (-0.782, 1.275, 2.645); moved by (-0.018, 0.000, -0.008); force (340, 588, -458); work (1)
N4: at (0.271, 1.666, 0.644); moved by (-0.011, -0.012, -0.033); force (-183, 921, 884); work (19)
C5: at (0.274, 0.382, 0.068); moved by (0.005, -0.016, -0.022); force (340, 1459, -279); work (8)
C6: at (-0.335, -0.634, 0.631); moved by (-0.019, 0.029, -0.026); force (-1513, -1955, 2277); work (44)
O7: at (-0.173, -1.888, 0.052); moved by (0.016, -0.008, 0.044); force (948, 699, -1277); work (23)
C8: at (-0.855, -2.926, 0.511); moved by (0.028, 0.000, -0.019); force (-1493, 23, 1562); work (36)
C9: at (-0.606, -4.184, -0.244); moved by (-0.020, -0.010, 0.000); force (1041, 1603, -9); work (18)
O10: at (-1.595, -2.834, 1.466); moved by (0.017, 0.008, -0.014); force (154, -298, -320); work (-2)
C11: at (1.019, 0.347, -1.207); moved by (0.008, 0.005, -0.011); force (-727, -406, 240); work (5)
C12: at (0.598, 1.270, -2.294); moved by (0.017, 0.017, 0.029); force (-315, -236, -860); work (17)
C13: at (0.372, -0.246, -2.420); moved by (0.008, -0.017, 0.000); force (-414, 1044, 456); work (11)
H14: at (0.381, 4.067, 1.434); moved by (-0.027, -0.026, -0.003); force (402, 504, -382); work (11)
H15: at (0.724, 3.557, 3.106); moved by (0.005, 0.018, 0.015); force (274, -37, 121); work (-1)
H16: at (-0.922, 3.922, 2.605); moved by (0.002, 0.005, 0.007); force (304, -126, -59); work (0)
H17: at (0.712, 2.393, 0.097); moved by (0.003, 0.002, -0.017); force (-114, -289, 63); work (1)
H18: at (-0.921, -0.642, 1.593); moved by (-0.060, 0.016, 0.010); force (877, 229, -1430); work (32)
H19: at (0.389, -4.481, -0.009); moved by (-0.050, -0.001, 0.037); force (885, -359, -7); work (22)
H20: at (-1.256, -4.927, 0.044); moved by (0.010, 0.032, -0.022); force (-1479, -1423, 711); work (38)
H21: at (-0.676, -4.002, -1.286); moved by (0.000, -0.015, 0.025); force (29, 132, -994); work (13)
H22: at (2.059, 0.187, -1.101); moved by (-0.020, 0.004, 0.002); force (931, -130, 38); work (10)
H23: at (1.375, 1.685, -2.932); moved by (0.025, -0.016, 0.002); force (-261, 21, 227); work (3)
H24: at (-0.297, 1.880, -2.163); moved by (-0.004, 0.013, -0.004); force (380, -179, 35); work (2)
H25: at (1.008, -0.765, -3.092); moved by (0.021, 0.029, 0.004); force (229, -390, -419); work (4)
H26: at (-0.654, -0.594, -2.316); moved by (-0.009, -0.004, -0.004); force (387, 45, -53); work (2)

Sum of the work: 334 meV. Energy above the relaxed shape: 334 meV

C=CC(C=C)N/C=C/c1ccc(OC)cc1:

C1: at (-0.708, -1.863, -5.393); moved by (-0.002, -0.034, -0.008); force (1483, 4748, 6345); work (108)
C2: at (-0.033, -1.982, -4.134); moved by (0.045, -0.016, 0.085); force (-2930, 97, -5007); work (279)
C3: at (-0.062, -0.921, -3.120); moved by (-0.015, 0.007, 0.004); force (2044, 7, 1827); work (12)
C4: at (-0.442, 0.457, -3.593); moved by (0.053, 0.027, 0.004); force (-1764, -532, 844); work (52)
C5: at (-1.537, 1.065, -3.108); moved by (0.010, -0.031, 0.022); force (1172, 2871, -2603); work (67)
N6: at (-0.778, -1.440, -1.929); moved by (-0.010, 0.026, 0.063); force (4242, 1821, -1675); work (50)
C7: at (-0.568, -0.986, -0.672); moved by (0.044, -0.013, 0.039); force (826, 2009, -1307); work (20)
C8: at (0.272, 0.053, -0.360); moved by (0.025, 0.070, -0.043); force (-2981, -4342, 3506); work (265)
C9: at (0.499, 0.333, 1.050); moved by (0.049, -0.032, -0.033); force (99, 2029, -916); work (15)
C10: at (0.214, -0.458, 2.106); moved by (0.020, 0.035, -0.046); force (177, -1066, 3726); work (103)
C11: at (0.412, -0.090, 3.560); moved by (0.045, 0.001, 0.084); force (-285, 690, -8265); work (353)
C12: at (0.800, 1.157, 3.739); moved by (-0.029, -0.036, -0.012); force (1146, 2057, 2662); work (70)
O13: at (0.997, 1.647, 5.035); moved by (-0.051, -0.037, 0.032); force (505, 1301, -1705); work (64)
C14: at (0.805, 0.776, 6.097); moved by (0.038, -0.042, 0.014); force (-5574, 5384, 513); work (215)
C15: at (1.100, 2.021, 2.681); moved by (-0.013, -0.039, -0.015); force (-982, -2449, -1875); work (-68)
C16: at (0.940, 1.646, 1.342); moved by (0.012, -0.002, -0.048); force (363, 455, 2027); work (47)
H17: at (-0.742, -2.549, -6.087); moved by (-0.040, 0.079, 0.024); force (105, -3784, -3237); work (190)
H18: at (-1.177, -0.877, -5.687); moved by (0.057, 0.044, -0.046); force (501, -1240, 651); work (28)
H19: at (0.453, -2.911, -3.915); moved by (0.020, -0.020, 0.068); force (173, -270, 290); work (-14)
H20: at (1.014, -0.891, -2.782); moved by (0.016, -0.058, 0.018); force (-708, 343, -71); work (16)
H21: at (0.083, 0.911, -4.407); moved by (-0.035, 0.042, -0.030); force (508, 61, -179); work (5)
H22: at (-1.819, 2.096, -3.516); moved by (-0.014, 0.026, 0.002); force (499, -1577, 557); work (23)
H23: at (-2.179, 0.728, -2.380); moved by (-0.017, 0.035, -0.042); force (-985, -1071, 1583); work (44)
H24: at (-1.594, -1.790, -2.201); moved by (0.066, 0.085, 0.005); force (-4140, -1899, -643); work (219)
H25: at (-1.267, -1.469, -0.055); moved by (-0.024, 0.000, -0.071); force (-272, -293, 1604); work (54)
H26: at (0.767, 0.609, -1.012); moved by (-0.037, 0.066, 0.045); force (1925, 2061, -2982); work (35)
H27: at (-0.141, -1.466, 1.978); moved by (-0.017, 0.043, 0.018); force (-16, -209, -299); work (7)
H28: at (0.137, -0.768, 4.197); moved by (-0.024, 0.023, -0.073); force (-1223, -3369, 3734); work (160)
H29: at (-0.273, 0.526, 6.164); moved by (0.011, 0.001, 0.070); force (455, -368, -52); work (0)
H30: at (1.002, 1.325, 6.991); moved by (0.007, -0.053, 0.007); force (388, 433, 512); work (8)
H31: at (1.359, 0.016, 6.041); moved by (-0.033, 0.093, -0.004); force (4305, -6261, -445); work (361)
H32: at (1.472, 2.940, 2.851); moved by (-0.005, -0.112, -0.073); force (1031, 2985, 944); work (204)
H33: at (1.157, 2.427, 0.608); moved by (0.011, 0.093, 0.027); force (-89, -625, -65); work (30)

Sum of the work: 3023 meV. Energy above the relaxed shape: 2935 meV

N#C[C@@H](Br)Cc1ccc(Cl)cc1:

N1: at (0.421, 2.785, -2.001); moved by (-0.021, -0.071, -0.195); force (23448, 29151, -5003); work (793)
C2: at (-0.191, 2.035, -1.858); moved by (0.040, 0.114, 0.050); force (-24503, -31626, 4218); work (2187)
C3: at (-1.040, 0.499, -2.024); moved by (0.000, -0.215, -0.007); force (-9410, 15530, -1512); work (1664)
Br4: at (-1.636, 0.506, -3.804); moved by (0.014, -0.037, 0.058); force (-92, -370, -1132); work (27)
C5: at (-0.288, -0.365, -1.572); moved by (-0.020, 0.173, 0.022); force (4896, -15891, 8076); work (1335)
C6: at (0.113, -0.496, 0.081); moved by (0.027, -0.011, 0.213); force (-2659, 1465, -9360); work (1041)
C7: at (-0.844, -0.862, 0.898); moved by (-0.044, 0.124, 0.076); force (-4676, -3110, 2093); work (10)
C8: at (-0.630, -0.834, 2.277); moved by (-0.124, 0.079, 0.099); force (4173, 2482, -6255); work (470)
C9: at (0.635, -0.444, 2.569); moved by (-0.053, -0.114, -0.008); force (980, 2145, 3710); work (163)
Cl10: at (1.019, -0.229, 4.319); moved by (-0.046, 0.007, 0.056); force (-11, -499, -739); work (22)
C11: at (1.485, 0.200, 1.722); moved by (-0.101, 0.023, 0.074); force (3940, 964, -3675); work (324)
C12: at (1.216, 0.165, 0.258); moved by (-0.062, 0.069, -0.038); force (2100, 93, 6948); work (194)
H13: at (-2.021, 0.875, -1.413); moved by (-0.079, 0.043, 0.010); force (2243, -1603, -1144); work (129)
H14: at (0.446, -0.775, -2.133); moved by (-0.181, -0.155, 0.078); force (3255, 107, -1780); work (372)
H15: at (-0.836, -1.583, -1.740); moved by (0.063, -0.183, 0.065); force (381, 3093, 592); work (252)
H16: at (-1.814, -1.460, 0.539); moved by (-0.087, -0.013, 0.033); force (2228, 1747, 522); work (100)
H17: at (-1.269, -1.370, 2.699); moved by (-0.080, -0.064, -0.218); force (-4966, -3766, 5069); work (233)
H18: at (2.568, 0.602, 1.926); moved by (0.059, -0.025, -0.055); force (-2533, -788, 559); work (80)
H19: at (1.872, 0.465, -0.478); moved by (-0.101, -0.031, -0.047); force (1205, 880, -1186); work (47)

Sum of the work: 9443 meV. Energy above the relaxed shape: 9871 meV